## Computed enthalpies of isomers of C11H16N2O (isolated molecules, 298.15 K, machine-learned potential, ±1 kJ/mol)

| isomer | ΔH relative to the lowest isomer listed (kJ/mol) |
| --- | --- |
| COC/C=C/N(C)Cc1ccncc1 | 0.0 |
| COC/C=C\N(C)Cc1ccncc1 | 12.3 |